Geometry (computed, gas phase, Å, at the energy minimum)

45
C15H27NOS
H 2.5865 -0.8738 1.1670
H 1.6563 -0.3008 3.7257
H 0.9446 -1.1651 -0.4701
N -1.4420 -1.0907 0.3811
C 0.0776 -0.8068 2.3327
C -2.6261 -1.1235 1.2342
H -2.2956 -2.6938 -1.5129
H -3.4465 -1.6015 0.7092
H 0.5852 -1.7617 2.1776
H -2.8515 2.0665 -3.1658
H 4.9615 0.2445 1.0421
H -1.4204 1.0444 -3.2788
C -2.4492 1.0867 -2.9128
H -4.3072 0.0567 -3.1697
C 1.9066 0.9345 2.0197
H -3.3436 -2.1719 -3.6771
C -3.2795 -0.0276 -3.5293
H 0.4206 0.9346 3.5742
H 3.4605 0.0623 -0.9366
H 0.7045 0.5662 -0.7017
H -0.8139 -0.6852 -1.5353
C 4.0160 1.9683 1.8788
H 4.8643 2.2208 2.5116
H -2.4277 -1.7088 2.1266
C 4.4362 1.1320 0.6837
H -3.6836 -1.6257 -1.2864
H -2.9522 -0.1194 1.5367
H 1.4340 1.8704 1.6829
C -0.3709 -0.2743 0.9759
C -1.7498 -0.7096 -0.9785
C 3.2009 0.7280 -0.1108
S -2.4255 1.0153 -1.1045
H -3.3001 0.1042 -4.6138
H -1.7236 -1.5069 -3.6153
H 5.1304 1.7011 0.0626
C 0.8557 -0.2095 0.0527
H -0.7666 -1.0000 2.9896
C -2.7298 -1.4099 -3.1951
O 3.1069 1.2627 2.7047
C -2.6741 -1.6849 -1.6942
C 1.0063 0.2064 3.0125
H -0.7478 0.7508 1.1285
C 2.1688 0.0688 0.7969
H 2.7519 1.6238 -0.5532
H 3.5518 2.9025 1.5345
SMILES: CN([C@H]1CC[C@H]2OCCC[C@@H]2C1)[C@H]1CCCCS1

45
C15H27NOS
C -4.3569 1.6747 2.2158
C -1.2150 -0.8799 1.7092
C -4.1819 1.0116 0.8626
H 4.6778 -3.0493 -2.2822
H -0.5242 -1.7178 1.7142
C 3.1222 -2.2101 -1.0262
H -1.9201 2.9606 2.6755
C 1.1497 -1.0595 0.0599
H 1.8752 1.6165 -2.5387
H 2.9979 -0.1258 -0.5603
H -0.7246 2.3168 0.9344
H -1.5391 -0.7216 2.7327
H -5.2964 1.3372 2.6592
H -0.7250 -0.3603 -0.7782
C 0.6658 1.2452 -0.7872
H -4.4252 2.7566 2.0803
C 0.0595 0.0231 -0.1065
C -3.2024 1.3362 3.1469
C 3.5230 -1.6325 -3.4092
H -1.0634 1.5860 3.3497
H 4.9381 -1.3645 -1.8317
H -5.0104 1.2500 0.1965
H 2.4325 -3.0222 -1.2806
H 4.2571 -1.4673 -4.1951
H 3.5742 -2.4665 -0.0660
H -3.3875 1.7706 4.1308
H -3.1768 0.2550 3.2884
H 2.8096 -2.3919 -3.7574
H -0.0582 2.0520 -0.8841
C 1.1441 0.8834 -2.1974
N -0.5405 0.3071 1.2082
H 1.5249 -1.0130 1.0844
C -1.3657 1.4990 1.2484
C -1.8560 1.8707 2.6545
O 2.8524 -0.3974 -3.2338
C 1.8093 -0.4876 -2.2738
H 1.0896 -1.2477 -2.6173
H -4.1420 -0.0730 0.9711
H 0.7118 -2.0507 -0.0792
C 2.3249 -0.9161 -0.9098
H 1.4905 1.6223 -0.1770
H -2.0835 -1.1574 1.0942
C 4.1774 -2.0931 -2.1191
S -2.7153 1.6077 -0.0168
H 0.3028 0.9231 -2.8898
SMILES: CN([C@H]1CC[C@H]2OCCC[C@@H]2C1)[C@@H]1CCCCS1

36
C10H22O3Si
H 1.3116 1.6341 2.8007
H -1.9287 -0.9842 1.6812
H 0.7038 -2.4871 -0.2990
C 1.9826 1.5176 -1.3649
O 0.1254 -0.6254 -1.0177
H -1.5382 -0.6187 -3.2545
C -2.3444 0.3975 -1.5793
C 0.4690 0.9679 2.9899
Si 0.4941 -0.4711 1.7981
O 1.7714 0.7925 -0.1659
H -0.9736 -2.4276 1.3827
H 1.7056 0.9262 -2.2392
H -0.1498 2.3223 0.2543
C 0.4584 0.2813 0.0254
H 3.0444 1.7440 -1.4045
O -3.0292 -0.0010 -0.6624
H -2.6598 0.6673 -3.6771
H 2.9273 -0.8708 1.7929
H -1.1599 -1.8310 3.0308
H -0.6412 1.5384 -2.2170
C -1.0330 -1.5246 1.9911
H 0.5547 0.6026 4.0148
H -1.3913 1.1730 0.7054
H 1.9979 -1.5208 -1.0458
H 2.0733 -2.4009 1.5806
C 0.9398 -1.7795 -1.0962
H 2.1560 -1.6544 3.1740
H -3.2900 -0.8679 -3.0211
C -2.4800 -0.1470 -2.9738
C 2.0570 -1.4475 2.1067
H -1.9005 2.4455 -1.3908
H 1.4207 2.4539 -1.3735
C -1.3318 1.5108 -1.3773
C -0.6185 1.3818 -0.0357
H -0.4492 1.5505 2.9205
H 0.7259 -2.2478 -2.0538
SMILES: COC(CCC(C)=O)(OC)[Si](C)(C)C

22
C8H12N2
H -1.0260 -1.1392 1.8663
C -1.0544 -1.4691 0.8224
C 2.1568 1.2202 -0.9796
C 0.3665 -1.7975 0.3626
H 3.2017 0.9929 -1.1133
H -1.7695 -0.7091 -1.0636
H -0.2803 2.9603 -1.5628
H -1.3499 1.2614 1.2246
C 1.2080 0.5241 -0.2022
H -1.6336 -2.3946 0.8116
H 2.3988 -1.0998 0.4325
H -2.0297 1.6841 -0.3338
C -1.3325 1.0049 0.1614
H 1.3750 -0.4490 1.6913
H 0.6879 -2.7027 0.8819
N 1.6305 2.2731 -1.5974
C 0.0355 1.2297 -0.3840
N 0.3411 2.2527 -1.2177
C 1.4009 -0.7040 0.6270
H 0.3575 -2.0315 -0.7052
C -1.8164 -0.4352 -0.0068
H -2.8679 -0.4718 0.2847
SMILES: c1n[nH]c2c1CCCCC2

33
C10H16F3NO3
O 1.7775 0.1171 -3.3942
F -3.6697 0.2842 1.6448
H 1.2980 1.4419 2.9893
H 1.9885 0.7054 0.3312
H 3.4255 -1.1374 -3.2426
C 0.1214 0.6700 -1.8160
C 0.1201 -0.3877 2.8305
H -1.3067 -1.7126 -1.3290
H 0.4199 -1.1467 0.3553
H 2.1757 -1.6668 -4.3796
C 2.7035 -0.8036 -3.9831
C -1.7299 -0.7186 -1.1441
H 0.7331 1.5204 -1.5162
H 0.4310 -1.4320 2.8675
N -0.7308 0.2562 -0.7301
H -1.6359 -1.0339 1.6776
H -2.2069 -0.3671 -2.0581
F -2.8136 0.4033 3.6058
C -0.9005 -0.2335 1.7154
H -2.5035 -0.7971 -0.3837
C 1.0760 0.8255 0.9125
H 0.7151 1.8452 0.7777
H 2.2481 0.0278 2.5842
C 1.2944 0.5214 2.4103
H -0.4992 1.0204 -2.6421
O -1.5851 1.0355 1.8556
C -2.7989 0.9805 2.3929
H 3.1943 -0.2550 -4.7781
C 1.0647 -0.3837 -2.3733
C -0.0220 -0.1456 0.4704
H -0.3024 -0.1323 3.7983
F -3.2641 2.2114 2.5196
O 1.1825 -1.5127 -1.9688
SMILES: COC(=O)CN(C)[C@H]1CCC[C@H]1OC(F)(F)F

24
C6H14NOPS
C -0.1553 -0.6097 0.2006
H -1.2899 0.3415 -4.4078
S 0.5732 -0.0559 -3.0173
N -0.0457 0.6822 -0.4519
H -1.1425 -0.6686 0.6587
H 1.0588 0.0490 3.7227
H -0.5779 -0.1696 3.0563
P 1.1765 -0.8405 1.4720
C -0.9332 0.8066 -3.4925
H -0.3702 -2.5984 2.2235
H 0.4190 1.1973 2.5455
C -0.9130 1.6804 -0.1424
H -1.6973 0.7023 -2.7249
H 1.2518 -2.7864 2.9128
H -0.7336 1.8596 -3.6833
C 0.4408 0.1466 2.8310
H 1.0308 1.9104 -1.7142
H -0.7286 2.5900 -0.7336
O -1.7938 1.6080 0.6911
C 0.6978 -2.5283 2.0115
H 1.9023 0.4760 -1.1495
H -0.0642 -1.3895 -0.5583
H 0.9577 -3.2515 1.2396
C 0.9364 0.8487 -1.4897
SMILES: CSCN(C=O)CP(C)C